**Bond dissociation enthalpies, computed (gas phase, 298.15 K, ±0.5 kcal/mol)**

C#CC(Cc1ccccc1)OC(C)=O

| bond | radicals formed | bond dissociation enthalpy (kcal/mol) |
| --- | --- | --- |
| C-H | [C]#CC(Cc1ccccc1)OC(C)=O + [H] (hydrogen atom) | 133.6 |
| C-C | [C]#C + CC(=O)O[CH]Cc1ccccc1 | 121.3 |
| C-H | C#CC(Cc1cc[c]cc1)OC(C)=O + [H] (hydrogen atom) | 112.9 |
| C-H | C#CC(Cc1[c]cccc1)OC(C)=O + [H] (hydrogen atom) | 112.7 |
| C-H | C#CC(Cc1c[c]ccc1)OC(C)=O + [H] (hydrogen atom) | 112.6 |
| C-C | C#CC([CH2])OC(C)=O + [c]1ccccc1 (phenyl radical) | 104.8 |
| C-O | C#CC([O])Cc1ccccc1 + C[C]=O (acetyl radical) | 101.1 |
| C-H | C#CC(Cc1ccccc1)OC([CH2])=O + [H] (hydrogen atom) | 98.9 |
| C-C | C#CC(Cc1ccccc1)O[C]=O + [CH3] (methyl radical) | 94.6 |
| C-H | C#CC([CH]c1ccccc1)OC(C)=O + [H] (hydrogen atom) | 90.1 |
| C-H | C#C[C](Cc1ccccc1)OC(C)=O + [H] (hydrogen atom) | 89.6 |
| C-O | C#C[CH]Cc1ccccc1 + CC([O])=O | 76.6 |
| C-C | C#C[CH]OC(C)=O + [CH2]c1ccccc1 (benzyl radical) | 67.0 |

C#CC(Cc1cccs1)OC(C)=O

| bond | radicals formed | bond dissociation enthalpy (kcal/mol) |
| --- | --- | --- |
| C-H | [C]#CC(Cc1cccs1)OC(C)=O + [H] (hydrogen atom) | 133.6 |
| C-C | [C]#C + CC(=O)O[CH]Cc1cccs1 | 121.2 |
| C-H | C#CC(Cc1cc[c]s1)OC(C)=O + [H] (hydrogen atom) | 117.8 |
| C-H | C#CC(Cc1c[c]cs1)OC(C)=O + [H] (hydrogen atom) | 115.5 |
| C-H | C#CC(Cc1[c]ccs1)OC(C)=O + [H] (hydrogen atom) | 115.4 |
| C-C | C#CC([CH2])OC(C)=O + [c]1cccs1 | 109.7 |
| C-O | C#CC([O])Cc1cccs1 + C[C]=O (acetyl radical) | 101.1 |
| C-H | C#CC(Cc1cccs1)OC([CH2])=O + [H] (hydrogen atom) | 99.0 |
| C-C | C#CC(Cc1cccs1)O[C]=O + [CH3] (methyl radical) | 94.9 |
| C-H | C#C[C](Cc1cccs1)OC(C)=O + [H] (hydrogen atom) | 88.7 |
| C-H | C#CC([CH]c1cccs1)OC(C)=O + [H] (hydrogen atom) | 86.8 |
| C-O | C#C[CH]Cc1cccs1 + CC([O])=O | 76.4 |
| C-C | C#C[CH]OC(C)=O + [CH2]c1cccs1 | 64.1 |

C#CCC(CCCl)OC(C)=O

| bond | radicals formed | bond dissociation enthalpy (kcal/mol) |
| --- | --- | --- |
| C-H | [C]#CCC(CCCl)OC(C)=O + [H] (hydrogen atom) | 133.3 |
| C-C | [C]#C + [CH2]C(CCCl)OC(C)=O | 126.1 |
| C-H | C#CC[C](CCCl)OC(C)=O + [H] (hydrogen atom) | 100.6 |
| C-O | C#CCC([O])CCCl + C[C]=O (acetyl radical) | 100.4 |
| C-H | C#CCC([CH]CCl)OC(C)=O + [H] (hydrogen atom) | 100.0 |
| C-H | C#CCC(CCCl)OC([CH2])=O + [H] (hydrogen atom) | 98.8 |
| C-H | C#CCC(C[CH]Cl)OC(C)=O + [H] (hydrogen atom) | 98.0 |
| C-C | C#CCC(CCCl)O[C]=O + [CH3] (methyl radical) | 94.6 |
| C-O | C#CC[CH]CCCl + CC([O])=O | 90.9 |
| C-C | C#CC[CH]OC(C)=O + [CH2]CCl | 90.9 |
| C-C | C#CCC([CH2])OC(C)=O + [CH2]Cl | 90.5 |
| C-H | C#C[CH]C(CCCl)OC(C)=O + [H] (hydrogen atom) | 90.3 |
| C-Cl | C#CCC(C[CH2])OC(C)=O + [Cl] (chlorine atom) | 85.3 |
| C-C | C#C[CH2] + CC(=O)O[CH]CCCl | 78.9 |

C#CCC(CN(C)C)OC(C)=O

| bond | radicals formed | bond dissociation enthalpy (kcal/mol) |
| --- | --- | --- |
| C-H | [C]#CCC(CN(C)C)OC(C)=O + [H] (hydrogen atom) | 133.2 |
| C-C | [C]#C + [CH2]C(CN(C)C)OC(C)=O | 125.7 |
| C-H | C#CC[C](CN(C)C)OC(C)=O + [H] (hydrogen atom) | 99.3 |
| C-H | C#CCC(CN(C)C)OC([CH2])=O + [H] (hydrogen atom) | 98.7 |
| C-O | C#CCC([O])CN(C)C + C[C]=O (acetyl radical) | 96.3 |
| C-C | C#CCC(CN(C)C)O[C]=O + [CH3] (methyl radical) | 94.6 |
| C-H | C#CCC(CN([CH2])C)OC(C)=O + [H] (hydrogen atom) | 92.6 |
| C-H | C#CCC([CH]N(C)C)OC(C)=O + [H] (hydrogen atom) | 91.5 |
| C-H | C#C[CH]C(CN(C)C)OC(C)=O + [H] (hydrogen atom) | 91.0 |
| C-O | C#CC[CH]CN(C)C + CC([O])=O | 89.8 |
| C-C | C#CC[CH]OC(C)=O + [CH2]N(C)C | 82.2 |
| C-N | C#CCC([CH2])OC(C)=O + C[N]C | 80.6 |
| C-C | C#C[CH2] + CC(=O)O[CH]CN(C)C | 78.7 |
| C-N | C#CCC(C[N]C)OC(C)=O + [CH3] (methyl radical) | 77.6 |

C#CCC([SiH3])OC(C)=O

| bond | radicals formed | bond dissociation enthalpy (kcal/mol) |
| --- | --- | --- |
| C-H | [C]#CCC([SiH3])OC(C)=O + [H] (hydrogen atom) | 133.5 |
| C-C | [C]#C + [CH2]C([SiH3])OC(C)=O | 123.7 |
| C-H | C#CCC([SiH3])OC([CH2])=O + [H] (hydrogen atom) | 99.6 |
| C-C | C#CCC([SiH3])O[C]=O + [CH3] (methyl radical) | 95.2 |
| Si-H | C#CCC([SiH2])OC(C)=O + [H] (hydrogen atom) | 92.4 |
| C-O | C#CCC([O])[SiH3] + C[C]=O (acetyl radical) | 91.9 |
| C-H | C#CC[C]([SiH3])OC(C)=O + [H] (hydrogen atom) | 91.7 |
| C-H | C#C[CH]C([SiH3])OC(C)=O + [H] (hydrogen atom) | 88.6 |
| C-O | C#CC[CH][SiH3] + CC([O])=O | 83.3 |
| C-Si | C#CC[CH]OC(C)=O + [SiH3] | 81.2 |
| C-C | C#C[CH2] + CC(=O)O[CH][SiH3] | 71.0 |

C#CCCC(CC)OC(C)=O

| bond | radicals formed | bond dissociation enthalpy (kcal/mol) |
| --- | --- | --- |
| C-H | [C]#CCCC(CC)OC(C)=O + [H] (hydrogen atom) | 133.3 |
| C-C | [C]#C + [CH2]CC(CC)OC(C)=O | 125.1 |
| C-H | C#CCCC(C[CH2])OC(C)=O + [H] (hydrogen atom) | 101.1 |
| C-H | C#CC[CH]C(CC)OC(C)=O + [H] (hydrogen atom) | 100.3 |
| C-H | C#CCC[C](CC)OC(C)=O + [H] (hydrogen atom) | 99.9 |
| C-O | C#CCCC([O])CC + C[C]=O (acetyl radical) | 99.8 |
| C-H | C#CCCC([CH]C)OC(C)=O + [H] (hydrogen atom) | 99.6 |
| C-H | C#CCCC(CC)OC([CH2])=O + [H] (hydrogen atom) | 98.5 |
| C-C | C#CCCC(CC)O[C]=O + [CH3] (methyl radical) | 93.3 |
| C-O | C#CCC[CH]CC + CC([O])=O | 90.5 |
| C-C | C#CCCC([CH2])OC(C)=O + [CH3] (methyl radical) | 90.3 |
| C-C | C#CC[CH2] + CC[CH]OC(C)=O | 90.3 |
| C-H | C#C[CH]CC(CC)OC(C)=O + [H] (hydrogen atom) | 89.3 |
| C-C | C#CCC[CH]OC(C)=O + [CH2]C (ethyl radical) | 89.0 |
| C-C | C#C[CH2] + [CH2]C(CC)OC(C)=O | 79.5 |